Proton affinities, calculated (isolated molecules, 298.15 K, from a machine-learned potential, ±1.9 kJ/mol)

C=CCNC(=O)c1cccc(C2CC2)c1

ion formed: atom; proton affinity (kJ/mol)
- C=CCNC(=[OH+])c1cccc(C2CC2)c1: O; 922

C#CCN1CC1

- C#CC[NH+]1CC1: N; 926

CC(C)C=CB(O)O

- CC(C)C=CB(O)[OH2+]: O; 777

CC(=O)CCCC[Si](C)(C)C

- CC(=[OH+])CCCC[Si](C)(C)C: O; 849

CCC(Cl)N(C)C

- CCC(Cl)[NH+](C)C: N; 912

OCc1csc(Br)n1

- OCc1csc(Br)[nH+]1: N; 907